Computed bond dissociation enthalpy by substituent (isolated molecules, 298.15 K, ±0.5 kcal/mol):

substituent: molecule | product | bond dissociation enthalpy (kcal/mol)
amino: Cc1ccc2cc(N)oc2c1 | Cc1[c]c2oc(N)cc2cc1 + [H] | 114.7
tert-butyl: Cc1ccc2cc(C(C)(C)C)oc2c1 | Cc1[c]c2oc(C(C)(C)C)cc2cc1 + [H] | 114.7
ethyl: CCc1cc2ccc(C)cc2o1 | CCc1cc2ccc(C)[c]c2o1 + [H] | 114.8
cyclopropyl: Cc1ccc2cc(C3CC3)oc2c1 | Cc1[c]c2oc(C3CC3)cc2cc1 + [H] | 114.8
methyl: Cc1ccc2cc(C)oc2c1 | Cc1[c]c2oc(C)cc2cc1 + [H] | 114.8
benzyl: Cc1ccc2cc(Cc3ccccc3)oc2c1 | Cc1[c]c2oc(Cc3ccccc3)cc2cc1 + [H] | 114.8
aminomethyl: Cc1ccc2cc(CN)oc2c1 | Cc1[c]c2oc(CN)cc2cc1 + [H] | 114.8
phenyl: Cc1ccc2cc(-c3ccccc3)oc2c1 | Cc1[c]c2oc(-c3ccccc3)cc2cc1 + [H] | 114.9
hydroxymethyl: Cc1ccc2cc(CO)oc2c1 | Cc1[c]c2oc(CO)cc2cc1 + [H] | 114.9
methoxy: COc1cc2ccc(C)cc2o1 | COc1cc2ccc(C)[c]c2o1 + [H] | 114.9
acetoxy: CC(=O)Oc1cc2ccc(C)cc2o1 | CC(=O)Oc1cc2ccc(C)[c]c2o1 + [H] | 115.0
methylthio: CSc1cc2ccc(C)cc2o1 | CSc1cc2ccc(C)[c]c2o1 + [H] | 115.0
mercapto: Cc1ccc2cc(S)oc2c1 | Cc1[c]c2oc(S)cc2cc1 + [H] | 115.1
acetyl: CC(=O)c1cc2ccc(C)cc2o1 | CC(=O)c1cc2ccc(C)[c]c2o1 + [H] | 115.1
ethynyl: C#Cc1cc2ccc(C)cc2o1 | C#Cc1cc2ccc(C)[c]c2o1 + [H] | 115.1
fluoro: Cc1ccc2cc(F)oc2c1 | Cc1[c]c2oc(F)cc2cc1 + [H] | 115.2
formyl: Cc1ccc2cc(C=O)oc2c1 | Cc1[c]c2oc(C=O)cc2cc1 + [H] | 115.3
carboxy: Cc1ccc2cc(C(=O)O)oc2c1 | Cc1[c]c2oc(C(=O)O)cc2cc1 + [H] | 115.4
trifluoromethyl: Cc1ccc2cc(C(F)(F)F)oc2c1 | Cc1[c]c2oc(C(F)(F)F)cc2cc1 + [H] | 115.4
nitro: Cc1ccc2cc([N+](=O)[O-])oc2c1 | Cc1[c]c2oc([N+](=O)[O-])cc2cc1 + [H] | 115.8